**Calculated vibrations (gas phase, harmonic)**

CC(=O)[C@@H]1CC(=O)NC1=O, C6H7NO3:

Frequencies (harmonic, cm-1): 40, 64, 133, 152, 180, 275, 334, 397, 504, 527, 562, 592, 633, 651, 664, 716, 801, 876, 933, 967, 995, 1050, 1090, 1185, 1197, 1215, 1230, 1308, 1337, 1363, 1378, 1401, 1463, 1476, 1486, 1783, 1799, 1847, 3044, 3083, 3087, 3118, 3143, 3170, 3624
Zero-point energy: 340 kJ/mol
Entropy at 298.15 K (vibrations below 60 cm^-1 counted as 60): 399.3 J/(mol K)
Rotational constants (GHz): 2.356, 1.064, 0.810

CC(=O)C[C@@H]1C(=O)NC(=O)[C@H]1Br, C7H8BrNO3:

Frequencies (harmonic, cm-1): 27, 43, 87, 112, 120, 148, 153, 208, 246, 280, 390, 436, 458, 504, 590, 604, 628, 652, 664, 741, 791, 797, 853, 901, 940, 987, 1008, 1072, 1135, 1176, 1197, 1204, 1238, 1253, 1318, 1340, 1370, 1381, 1390, 1410, 1448, 1474, 1486, 1770, 1810, 1853, 3043, 3048, 3069, 3091, 3118, 3145, 3168, 3623
Zero-point energy: 389 kJ/mol
Entropy at 298.15 K (vibrations below 60 cm^-1 counted as 60): 463.8 J/(mol K)
Rotational constants (GHz): 0.989, 0.479, 0.393

CC(=O)C[C@@H]1C(=O)NC(=O)[C@@H]1C(C)(C)C, C11H17NO3:

Frequencies (harmonic, cm-1): 49, 64, 67, 91, 108, 117, 151, 186, 208, 239, 254, 266, 272, 283, 319, 337, 370, 397, 414, 445, 480, 504, 556, 600, 627, 636, 658, 701, 729, 796, 838, 839, 881, 915, 933, 951, 955, 968, 992, 1007, 1050, 1060, 1086, 1174, 1188, 1193, 1206, 1226, 1246, 1259, 1279, 1299, 1342, 1352, 1367, 1376, 1396, 1406, 1410, 1422, 1437, 1467, 1474, 1486, 1489, 1492, 1495, 1513, 1518, 1528, 1773, 1793, 1834, 3028, 3031, 3036, 3038, 3043, 3044, 3090, 3102, 3104, 3107, 3108, 3113, 3114, 3147, 3150, 3165, 3625
Zero-point energy: 711 kJ/mol
Entropy at 298.15 K (vibrations below 60 cm^-1 counted as 60): 523.1 J/(mol K)
Rotational constants (GHz): 0.795, 0.514, 0.392

CC(=O)C[C@@H]1C(=O)NC(=O)[C@H]1C(C)(C)C, C11H17NO3:

Frequencies (harmonic, cm-1): 36, 38, 77, 83, 108, 117, 156, 176, 204, 228, 247, 264, 276, 287, 313, 328, 378, 400, 426, 438, 458, 507, 548, 608, 630, 635, 667, 682, 753, 796, 802, 831, 908, 922, 952, 953, 964, 970, 989, 1017, 1053, 1060, 1077, 1138, 1191, 1196, 1212, 1238, 1252, 1275, 1281, 1308, 1337, 1350, 1374, 1383, 1392, 1403, 1406, 1409, 1433, 1447, 1474, 1486, 1487, 1492, 1497, 1512, 1517, 1528, 1773, 1792, 1835, 3024, 3028, 3032, 3042, 3047, 3060, 3067, 3086, 3096, 3100, 3101, 3107, 3113, 3117, 3146, 3166, 3623
Zero-point energy: 710 kJ/mol
Entropy at 298.15 K (vibrations below 60 cm^-1 counted as 60): 523.9 J/(mol K)
Rotational constants (GHz): 0.853, 0.481, 0.409